# Conformers, calculated (gas phase, atoms numbered as in the SMILES, hydrogens last, ±0.4 kJ/mol)

## CC(=O)Cc1ncccc1[Si](C)(C)C

conformer,shape,ΔE (kJ/mol)
1,C1-C2-C4-C5 35°; C2-C4-C5-N6 -84°; C9-C10-Si11-C12 123°,0.0
2,C1-C2-C4-C5 83°; C2-C4-C5-N6 -71°; C9-C10-Si11-C12 -117°,1.1
3,C1-C2-C4-C5 85°; C2-C4-C5-N6 -92°; C9-C10-Si11-C12 -156°,1.2
4,C1-C2-C4-C5 -40°; C2-C4-C5-N6 -55°; C9-C10-Si11-C12 -1°,4.6

## C=C[C@H](O/C=C\C(F)(F)F)c1ccncc1

conformer,shape,ΔE (kJ/mol)
1,C1-C2-C3-O4 0°; C2-C3-O4-C5 168°; C3-O4-C5-C6 167°; C5-C6-C7-F8 179°; C2-C3-C11-C12 88°,0.0
2,C1-C2-C3-O4 130°; C2-C3-O4-C5 166°; C3-O4-C5-C6 165°; C5-C6-C7-F8 -57°; C2-C3-C11-C12 88°,0.4
3,C1-C2-C3-O4 7°; C2-C3-O4-C5 78°; C3-O4-C5-C6 -167°; C5-C6-C7-F8 60°; C2-C3-C11-C12 -77°,1.8
4,C1-C2-C3-O4 -123°; C2-C3-O4-C5 66°; C3-O4-C5-C6 -177°; C5-C6-C7-F8 134°; C2-C3-C11-C12 -67°,2.1
5,C1-C2-C3-O4 -115°; C2-C3-O4-C5 -67°; C3-O4-C5-C6 175°; C5-C6-C7-F8 -116°; C2-C3-C11-C12 -26°,10.4

## CC(C)(C)c1ccccc1CN

conformer,shape,ΔE (kJ/mol)
1,C1-C2-C5-C6 7°; C9-C10-C11-N12 -80°; C10-C11-N12-H28 -56°,0.0
2,C1-C2-C5-C6 -113°; C9-C10-C11-N12 -81°; C10-C11-N12-H28 168°,2.1
3,C1-C2-C5-C6 -122°; C9-C10-C11-N12 -38°; C10-C11-N12-H28 -63°,3.8
4,C1-C2-C5-C6 -107°; C9-C10-C11-N12 13°; C10-C11-N12-H28 -75°,9.8
5,C1-C2-C5-C6 -165°; C9-C10-C11-N12 -100°; C10-C11-N12-H28 58°,10.6

## Nc1ccc([C@H](O)[C@H](O)C[C@H]2CO2)cc1

conformer,shape,ΔE (kJ/mol)
1,H16-N1-C2-C3 -27°; C4-C5-C6-O7 40°; C5-C6-O7-H21 160°; C5-C6-C8-O9 -66°; C6-C8-O9-H23 54°; hydrogen bond O7-H···O13 2.05 Å,0.0
2,H16-N1-C2-C3 -157°; C4-C5-C6-O7 -132°; C5-C6-O7-H21 -86°; C5-C6-C8-O9 74°; C6-C8-O9-H23 -163°; hydrogen bond O7-H···O9 2.11 Å; hydrogen bond O9-H···O13 2.00 Å,8.4
3,H16-N1-C2-C3 156°; C4-C5-C6-O7 -143°; C5-C6-O7-H21 69°; C5-C6-C8-O9 -54°; C6-C8-O9-H23 53°,8.7
4,H16-N1-C2-C3 -157°; C4-C5-C6-O7 -135°; C5-C6-O7-H21 41°; C5-C6-C8-O9 69°; C6-C8-O9-H23 51°; hydrogen bond O9-H···O7 2.21 Å,9.0
5,H16-N1-C2-C3 156°; C4-C5-C6-O7 -166°; C5-C6-O7-H21 -170°; C5-C6-C8-O9 178°; C6-C8-O9-H23 -180°; hydrogen bond O7-H···O9 2.16 Å,11.1

## Nc1ccc([C@H](O)[C@H](O)C[C@@H]2CO2)cc1

conformer,shape,ΔE (kJ/mol)
1,H16-N1-C2-C3 27°; C4-C5-C6-O7 -164°; C5-C6-O7-H21 -170°; C5-C6-C8-O9 -180°; C6-C8-O9-H23 -161°; hydrogen bond O7-H···O9 2.19 Å; hydrogen bond O9-H···O13 1.90 Å,0.0
2,H16-N1-C2-C3 156°; C4-C5-C6-O7 -128°; C5-C6-O7-H21 -86°; C5-C6-C8-O9 73°; C6-C8-O9-H23 -174°; hydrogen bond O7-H···O9 2.11 Å; hydrogen bond O9-H···O13 1.95 Å,9.5
3,H16-N1-C2-C3 -157°; C4-C5-C6-O7 48°; C5-C6-O7-H21 48°; C5-C6-C8-O9 -58°; C6-C8-O9-H23 60°,10.3
4,H16-N1-C2-C3 -156°; C4-C5-C6-O7 -134°; C5-C6-O7-H21 42°; C5-C6-C8-O9 -64°; C6-C8-O9-H23 -86°; hydrogen bond O9-H···O13 2.04 Å,10.6
5,H16-N1-C2-C3 26°; C4-C5-C6-O7 -159°; C5-C6-O7-H21 67°; C5-C6-C8-O9 -177°; C6-C8-O9-H23 -48°; hydrogen bond O9-H···O7 2.22 Å,11.0

## Nc1ccc([C@H](O)[C@@H](O)C[C@H]2CO2)cc1

conformer,shape,ΔE (kJ/mol)
1,H16-N1-C2-C3 156°; C4-C5-C6-O7 -131°; C5-C6-O7-H21 -163°; C5-C6-C8-O9 173°; C6-C8-O9-H23 87°; hydrogen bond O7-H···O9 2.14 Å; hydrogen bond O9-H···O13 1.99 Å,0.0
2,H16-N1-C2-C3 26°; C4-C5-C6-O7 -131°; C5-C6-O7-H21 54°; C5-C6-C8-O9 178°; C6-C8-O9-H23 -49°; hydrogen bond O9-H···O7 2.18 Å,2.2
3,H16-N1-C2-C3 157°; C4-C5-C6-O7 -136°; C5-C6-O7-H21 56°; C5-C6-C8-O9 176°; C6-C8-O9-H23 -46°; hydrogen bond O9-H···O7 2.15 Å,4.1
4,H16-N1-C2-C3 -26°; C4-C5-C6-O7 14°; C5-C6-O7-H21 -83°; C5-C6-C8-O9 67°; C6-C8-O9-H23 -67°; hydrogen bond O7-H···O9 2.24 Å,5.3
5,H16-N1-C2-C3 -157°; C4-C5-C6-O7 -124°; C5-C6-O7-H21 54°; C5-C6-C8-O9 178°; C6-C8-O9-H23 -47°; hydrogen bond O9-H···O7 2.16 Å,5.4